Bonds broken and formed, calculated (isolated molecules, 298.15 K, bond dissociation enthalpies in kJ/mol, from a machine-learned potential, ±1.8 kJ/mol)

SC=CCBr + ClCl → SC=CCl + ClCBr
Broken: C-C in SC=CCBr 423, Cl-Cl in ClCl 242
Formed: C-Cl in SC=CCl 402, C-Cl in ClCBr 333
ΔH = 665 - 735 = -70 kJ/mol